Geometry and vibrations (computed, gas phase, Å, at the energy minimum)

ClC#Cn1nnc(/N=N/c2c(Br)cnc3nnoc23)n1, C8HBrClN9O:

Harmonic vibrations (cm^-1): 11, 29, 39, 59, 65, 96, 112, 139, 177, 190, 245, 258, 270, 295, 310, 335, 346, 381, 421, 426, 452, 535, 569, 587, 607, 623, 666, 684, 702, 735, 763, 803, 840, 914, 934, 940, 962, 988, 1088, 1095, 1165, 1198, 1262, 1285, 1308, 1338, 1384, 1401, 1446, 1480, 1515, 1522, 1532, 1597, 1618, 2341, 3206
Zero-point energy: 2.869 eV
Entropy at 298.15 K (vibrations below 60 cm^-1 counted as 60): 563.7 J/(mol K)
Rotational constants (GHz): 0.439, 0.098, 0.080

21
ClC#Cn1nnc(/N=N/c2c(Br)cnc3nnoc23)n1 C8HBrClN9O
Cl -4.7743 -3.1242 5.4149
C -4.0016 -2.5670 4.0950
C -3.4277 -2.1549 3.1252
N -2.7967 -1.7009 2.0175
N -3.3008 -1.8646 0.7738
N -2.4478 -1.3196 -0.0278
C -1.4430 -0.8371 0.7547
N -0.2860 -0.1662 0.3441
N -0.2484 0.0070 -0.8986
C 0.9183 0.6693 -1.3210
C 1.0560 0.9961 -2.6692
Br -0.2920 0.5780 -3.8996
C 2.2050 1.6495 -3.1587
N 3.2309 1.9931 -2.3948
C 3.0935 1.6756 -1.1159
N 4.0235 1.9140 -0.1074
N 3.6179 1.5024 0.9745
O 2.2290 0.8851 0.7745
C 2.0105 1.0402 -0.5140
N -1.6329 -1.0624 2.0439
H 2.2666 1.8866 -4.2110

NCN1C[C@H](CO)CC1=O, C6H12N2O2:

Harmonic vibrations (cm^-1): 47, 62, 100, 121, 162, 248, 253, 279, 343, 375, 404, 473, 531, 582, 667, 701, 795, 851, 865, 889, 917, 962, 1027, 1054, 1077, 1084, 1122, 1141, 1182, 1184, 1221, 1248, 1278, 1292, 1299, 1332, 1348, 1381, 1394, 1420, 1456, 1464, 1474, 1490, 1525, 1541, 1664, 1763, 3003, 3005, 3047, 3066, 3080, 3098, 3101, 3117, 3143, 3511, 3603, 3863
Zero-point energy: 5.190 eV
Entropy at 298.15 K (vibrations below 60 cm^-1 counted as 60): 422.4 J/(mol K)
Rotational constants (GHz): 2.290, 0.881, 0.719

22
NCN1C[C@H](CO)CC1=O C6H12N2O2
N 2.2570 -0.1631 2.3297
C 1.4101 0.7943 1.6555
N 0.4200 0.2411 0.7489
C 0.7327 -0.1726 -0.6070
C -0.6341 -0.5950 -1.1649
C -1.3372 0.5747 -1.8225
O -0.5665 0.9738 -2.9464
C -1.3989 -1.0503 0.0795
C -0.7140 -0.3386 1.2325
O -1.0812 -0.3032 2.3921
H 2.7701 -0.7332 1.6717
H 1.6929 -0.7741 2.9050
H 0.8676 1.3559 2.4109
H 2.0325 1.4799 1.0835
H 1.1676 0.6466 -1.1774
H 1.4367 -1.0112 -0.6127
H -0.5220 -1.3864 -1.9035
H -1.4362 1.3955 -1.1041
H -2.3398 0.2645 -2.1298
H -0.9877 1.7318 -3.3531
H -2.4600 -0.8069 0.0620
H -1.3095 -2.1235 0.2500

Cc1c(N)ccc(NC[C@H]2CC[C@H](C(=O)O)N2)c1OC(F)(F)F, C14H18F3N3O3:

Harmonic vibrations (cm^-1): 11, 22, 28, 34, 54, 75, 82, 102, 105, 137, 170, 174, 198, 206, 217, 258, 265, 287, 300, 309, 323, 340, 369, 384, 420, 448, 494, 497, 532, 542, 570, 581, 589, 605, 624, 633, 642, 669, 676, 693, 706, 739, 754, 781, 798, 814, 823, 859, 883, 898, 921, 929, 947, 961, 987, 994, 1028, 1043, 1061, 1079, 1082, 1143, 1151, 1153, 1180, 1184, 1200, 1206, 1208, 1233, 1237, 1255, 1265, 1286, 1306, 1308, 1317, 1322, 1327, 1343, 1363, 1374, 1378, 1397, 1416, 1418, 1460, 1483, 1496, 1499, 1503, 1510, 1518, 1526, 1552, 1638, 1659, 1683, 1811, 2961, 2992, 3032, 3039, 3050, 3052, 3064, 3095, 3121, 3132, 3158, 3171, 3212, 3535, 3545, 3546, 3644, 3769
Zero-point energy: 8.876 eV
Entropy at 298.15 K (vibrations below 60 cm^-1 counted as 60): 643.2 J/(mol K)
Rotational constants (GHz): 0.462, 0.131, 0.114

41
Cc1c(N)ccc(NC[C@H]2CC[C@H](C(=O)O)N2)c1OC(F)(F)F C14H18F3N3O3
C -4.2980 1.0419 -1.4733
C -3.3423 1.1473 -0.3222
C -3.7085 1.8723 0.8223
N -4.9724 2.4910 0.8757
C -2.7864 2.0417 1.8469
C -1.5020 1.5174 1.7608
C -1.1125 0.7652 0.6527
N 0.1385 0.1828 0.5224
C 1.2273 0.6309 1.3556
C 2.4944 -0.1177 0.9686
C 2.4374 -1.6234 1.1972
C 3.5504 -2.1355 0.2910
C 3.4165 -1.2206 -0.9436
C 4.7644 -0.9091 -1.5391
O 5.3153 0.1609 -1.4973
O 5.3088 -1.9914 -2.1233
N 2.7374 -0.0123 -0.4796
C -2.0749 0.5823 -0.3497
O -1.6608 -0.1243 -1.4968
C -1.9296 -1.4439 -1.5210
F -1.4006 -1.9364 -2.6304
F -1.4202 -2.1032 -0.4838
F -3.2396 -1.7041 -1.5348
H -4.7395 2.0189 -1.6697
H -3.7993 0.6963 -2.3728
H -5.1098 0.3444 -1.2562
H -5.7123 1.9293 0.4848
H -5.2194 2.7766 1.8100
H -3.0667 2.6123 2.7232
H -0.8037 1.6957 2.5645
H 0.4410 0.0736 -0.4363
H 1.3966 1.7136 1.2705
H 1.0048 0.4195 2.4040
H 3.3258 0.3017 1.5479
H 2.5833 -1.8880 2.2426
H 1.4676 -2.0008 0.8721
H 3.4690 -3.1876 0.0322
H 4.5202 -1.9754 0.7661
H 2.8295 -1.7229 -1.7160
H 6.1709 -1.7176 -2.4614
H 3.2996 0.7987 -0.7040

C#C[C@@H]1C=C[C@H](C(=C)C)C=C1, C11H12:

Harmonic vibrations (cm^-1): 23, 40, 136, 136, 164, 189, 251, 341, 358, 379, 439, 506, 569, 571, 580, 591, 642, 654, 712, 733, 756, 854, 888, 916, 920, 953, 998, 1001, 1008, 1015, 1038, 1048, 1072, 1114, 1184, 1220, 1268, 1297, 1310, 1337, 1357, 1397, 1414, 1439, 1453, 1484, 1500, 1688, 1699, 1734, 2169, 3001, 3013, 3035, 3097, 3131, 3140, 3157, 3157, 3181, 3183, 3228, 3464
Zero-point energy: 5.228 eV
Entropy at 298.15 K (vibrations below 60 cm^-1 counted as 60): 426.9 J/(mol K)
Rotational constants (GHz): 2.122, 0.735, 0.687

23
C#C[C@@H]1C=C[C@H](C(=C)C)C=C1 C11H12
C 0.2542 3.6371 -1.1444
C -0.4912 2.7387 -0.8434
C -1.3862 1.6326 -0.4739
C -1.1608 1.2264 0.9588
C -0.8030 -0.0020 1.3258
C -0.5590 -1.1350 0.3700
C 0.8690 -1.6404 0.4896
C 1.1200 -2.8911 0.8813
C 1.9564 -0.6657 0.1506
C -0.8671 -0.7447 -1.0475
C -1.2243 0.4795 -1.4290
H 0.9100 4.4283 -1.4095
H -2.4099 2.0133 -0.5660
H -1.3010 1.9989 1.7037
H -0.6545 -0.2211 2.3765
H -1.2112 -1.9693 0.6484
H 0.3177 -3.5757 1.1219
H 2.1332 -3.2587 0.9696
H 1.8978 0.2153 0.7914
H 1.8530 -0.3123 -0.8761
H 2.9374 -1.1200 0.2682
H -0.7682 -1.5256 -1.7924
H -1.4122 0.6916 -2.4736